**Reaction thermochemistry (calculated, isolated molecules, 298.15 K, ±0.7 kcal/mol)**

{"reaction": "NCC(F)Cc1ccc(Cl)cc1 + nitric acid (O[N+](=O)[O-]) ⇌ NCC(F)Cc1ccc(Cl)cc1[N+](=O)[O-] + water (O)", "reaction_enthalpy_kcal_per_mol": -26.9}
{"reaction": "NCC(F)Cc1ccc(Cl)cc1 + chlorine (ClCl) ⇌ NCC(F)Cc1ccc(Cl)cc1Cl + hydrogen chloride (Cl)", "reaction_enthalpy_kcal_per_mol": -29.3}
{"reaction": "O=CCC#Cc1ccco1 + methane (C) ⇌ 2-propynylfuran (CC#Cc1ccco1) + acetaldehyde (CC=O)", "reaction_enthalpy_kcal_per_mol": -0.1}
{"reaction": "O=CCC#Cc1ccco1 + water (O) ⇌ OC(O)CC#Cc1ccco1", "reaction_enthalpy_kcal_per_mol": -9.4}